**Electron affinities of radicals (calculated, isolated molecules, 298.15 K, machine-learned potential, ±2 kJ/mol)**

| radical | anion | electron affinity (kJ/mol) |
| --- | --- | --- |
| O=C(O)[C](O)C(O)CB(O)O | O=C(O)[C-](O)C(O)CB(O)O | 177.4 |
| [O]C(C(=O)O)C(O)CB(O)O | O=C(O)C([O-])C(O)CB(O)O | 324.3 |
| [O]C(CB(O)O)C(O)C(=O)O | O=C(O)C(O)C([O-])CB(O)O | 344.0 |
| [O]B(O)CC(O)C(O)C(=O)O | O=C(O)C(O)C(O)CB([O-])O | 307.5 |